## Bond strengths (computed, gas phase, 298.15 K, from a machine-learned potential, ±0.02 eV)

### CCC1CCCCN1

{"bond": "C-C", "radicals_formed": "[CH2]C + [CH]1CCCCN1", "bond_dissociation_enthalpy_ev": 3.571}
{"bond": "C-C", "radicals_formed": "[CH3] + [CH2]C1CCCCN1", "bond_dissociation_enthalpy_ev": 3.890}
{"bond": "C-H", "radicals_formed": "CC[C]1CCCCN1 + [H]", "bond_dissociation_enthalpy_ev": 3.959}
{"bond": "C-H", "radicals_formed": "CCC1CCC[CH]N1 + [H]", "bond_dissociation_enthalpy_ev": 3.985}
{"bond": "N-H", "radicals_formed": "CCC1CCCC[N]1 + [H]", "bond_dissociation_enthalpy_ev": 4.105}
{"bond": "C-H", "radicals_formed": "C[CH]C1CCCCN1 + [H]", "bond_dissociation_enthalpy_ev": 4.291}
{"bond": "C-H", "radicals_formed": "CCC1C[CH]CCN1 + [H]", "bond_dissociation_enthalpy_ev": 4.295}
{"bond": "C-H", "radicals_formed": "CCC1CC[CH]CN1 + [H]", "bond_dissociation_enthalpy_ev": 4.357}
{"bond": "C-H", "radicals_formed": "[CH2]CC1CCCCN1 + [H]", "bond_dissociation_enthalpy_ev": 4.362}
{"bond": "C-H", "radicals_formed": "CCC1[CH]CCCN1 + [H]", "bond_dissociation_enthalpy_ev": 4.364}

### COC(C)(OC)C(C)(C)C

{"bond": "C-O", "radicals_formed": "[CH3] + COC(C)([O])C(C)(C)C", "bond_dissociation_enthalpy_ev": 3.425}
{"bond": "C-C", "radicals_formed": "CO[C](C)OC + C[C](C)C", "bond_dissociation_enthalpy_ev": 3.429}
{"bond": "C-C", "radicals_formed": "COC(C)(OC)[C](C)C + [CH3]", "bond_dissociation_enthalpy_ev": 3.565}
{"bond": "C-C", "radicals_formed": "CO[C](OC)C(C)(C)C + [CH3]", "bond_dissociation_enthalpy_ev": 3.646}
{"bond": "C-O", "radicals_formed": "C[O] + CO[C](C)C(C)(C)C", "bond_dissociation_enthalpy_ev": 3.715}
{"bond": "C-H", "radicals_formed": "[CH2]OC(C)(OC)C(C)(C)C + [H]", "bond_dissociation_enthalpy_ev": 4.176}
{"bond": "C-H", "radicals_formed": "[CH2]C(C)(C)C(C)(OC)OC + [H]", "bond_dissociation_enthalpy_ev": 4.343}
{"bond": "C-H", "radicals_formed": "[CH2]C(OC)(OC)C(C)(C)C + [H]", "bond_dissociation_enthalpy_ev": 4.433}

### C=CCOC(S)C=C

{"bond": "C-S", "radicals_formed": "C=C[CH]OCC=C + [SH]", "bond_dissociation_enthalpy_ev": 2.521}
{"bond": "C-O", "radicals_formed": "[CH2]C=C + C=CC([O])S", "bond_dissociation_enthalpy_ev": 3.011}
{"bond": "C-O", "radicals_formed": "C=CC[O] + C=C[CH]S", "bond_dissociation_enthalpy_ev": 3.052}
{"bond": "C-H", "radicals_formed": "C=CCO[C](S)C=C + [H]", "bond_dissociation_enthalpy_ev": 3.597}
{"bond": "C-H", "radicals_formed": "C=C[CH]OC(S)C=C + [H]", "bond_dissociation_enthalpy_ev": 3.608}
{"bond": "S-H", "radicals_formed": "C=CCOC([S])C=C + [H]", "bond_dissociation_enthalpy_ev": 3.823}
{"bond": "C-C", "radicals_formed": "C=CCO[CH]S + [CH]=C", "bond_dissociation_enthalpy_ev": 4.167}
{"bond": "C-C", "radicals_formed": "[CH]=C + [CH2]OC(S)C=C", "bond_dissociation_enthalpy_ev": 4.264}
{"bond": "C-H", "radicals_formed": "C=[C]COC(S)C=C + [H]", "bond_dissociation_enthalpy_ev": 4.727}
{"bond": "C-H", "radicals_formed": "C=[C]C(S)OCC=C + [H]", "bond_dissociation_enthalpy_ev": 4.755}
{"bond": "C-H", "radicals_formed": "[CH]=CCOC(S)C=C + [H]", "bond_dissociation_enthalpy_ev": 4.861}
{"bond": "C-H", "radicals_formed": "[CH]=CC(S)OCC=C + [H]", "bond_dissociation_enthalpy_ev": 4.882}